Calculated positions (Å), relaxed molecules. Atoms in the order of the SMILES, hydrogens last

# CP(C)C/C=C\c1ccco1

Bonds of each atom but hydrogen, with their lengths:
C1: P2 1.838, H12 1.090, H13 1.089, H14 1.091
P2: C1 1.838, C3 1.834, C4 1.865
C3: P2 1.834, H15 1.091, H16 1.089, H17 1.089
C4: P2 1.865, C5 1.488, H18 1.087, H19 1.092
C5: C4 1.488, C6 1.344, H20 1.084
C6: C5 1.344, C7 1.445, H21 1.083
C7: C6 1.445, C8 1.364, O11 1.365
C8: C7 1.364, C9 1.427, H22 1.076
C9: C8 1.427, C10 1.355, H23 1.076
C10: C9 1.355, O11 1.360, H24 1.074
O11: C7 1.365, C10 1.360

Angles: C1–P2–C3 99°, C1–P2–C4 101°, C3–P2–C4 101°, P2–C4–C5 115°, C4–C5–C6 128°, C5–C6–C7 129°, C6–C7–C8 130°, C6–C7–O11 120°, C8–C7–O11 110°, C7–C8–C9 107°, C8–C9–C10 106°, C9–C10–O11 111°, C7–O11–C10 107°

| atom | x (Å) | y (Å) | z (Å) |
| --- | --- | --- | --- |
| C1 | -2.991 | 1.156 | -0.939 |
| P2 | -2.338 | 0.427 | 0.617 |
| C3 | -1.653 | -1.131 | -0.067 |
| C4 | -0.786 | 1.434 | 0.849 |
| C5 | 0.059 | 1.597 | -0.365 |
| C6 | 1.139 | 0.885 | -0.730 |
| C7 | 1.805 | -0.194 | -0.037 |
| C8 | 2.883 | -0.942 | -0.411 |
| C9 | 3.119 | -1.877 | 0.641 |
| C10 | 2.171 | -1.631 | 1.577 |
| O11 | 1.361 | -0.611 | 1.185 |
| H12 | -3.255 | 2.201 | -0.777 |
| H13 | -3.899 | 0.622 | -1.216 |
| H14 | -2.281 | 1.089 | -1.765 |
| H15 | -0.959 | -0.953 | -0.890 |
| H16 | -1.139 | -1.683 | 0.718 |
| H17 | -2.483 | -1.738 | -0.425 |
| H18 | -0.243 | 0.967 | 1.667 |
| H19 | -1.129 | 2.411 | 1.197 |
| H20 | -0.261 | 2.363 | -1.062 |
| H21 | 1.612 | 1.131 | -1.673 |
| H22 | 3.435 | -0.830 | -1.328 |
| H23 | 3.887 | -2.628 | 0.696 |
| H24 | 1.946 | -2.065 | 2.533 |

# C=CCO/C=C\OC

Bonds of each atom but hydrogen, with their lengths:
C1: C2 1.331, H9 1.079, H10 1.081
C2: C1 1.331, C3 1.497, H11 1.084
C3: C2 1.497, O4 1.420, H12 1.090, H13 1.090
O4: C3 1.420, C5 1.356
C5: O4 1.356, C6 1.337, H14 1.079
C6: C5 1.337, O7 1.367, H15 1.083
O7: C6 1.367, C8 1.417
C8: O7 1.417, H16 1.093, H17 1.085, H18 1.091

Angles: C1–C2–C3 125°, C2–C3–O4 114°, C3–O4–C5 119°, O4–C5–C6 131°, C5–C6–O7 126°, C6–O7–C8 112°

| atom | x (Å) | y (Å) | z (Å) |
| --- | --- | --- | --- |
| C1 | 1.265 | -1.707 | 0.092 |
| C2 | 0.862 | -1.168 | -1.056 |
| C3 | -0.567 | -0.974 | -1.457 |
| O4 | -1.495 | -1.289 | -0.429 |
| C5 | -1.645 | -0.417 | 0.599 |
| C6 | -1.120 | 0.793 | 0.818 |
| O7 | -0.297 | 1.476 | -0.033 |
| C8 | 0.749 | 2.141 | 0.654 |
| H9 | 2.315 | -1.827 | 0.311 |
| H10 | 0.552 | -2.037 | 0.835 |
| H11 | 1.591 | -0.841 | -1.789 |
| H12 | -0.815 | -1.655 | -2.271 |
| H13 | -0.721 | 0.047 | -1.806 |
| H14 | -2.333 | -0.802 | 1.335 |
| H15 | -1.393 | 1.303 | 1.734 |
| H16 | 0.343 | 2.812 | 1.416 |
| H17 | 1.294 | 2.721 | -0.084 |
| H18 | 1.418 | 1.419 | 1.125 |

# C[C@@H]1N[C@H]1S(C)(=O)=O

Bonds of each atom but hydrogen, with their lengths:
C1: C2 1.498, H9 1.089, H10 1.090, H11 1.088
C2: C1 1.498, N3 1.468, C4 1.479, H12 1.083
N3: C2 1.468, C4 1.464, H13 1.018
C4: C2 1.479, N3 1.464, S5 1.759, H14 1.083
S5: C4 1.759, C6 1.764, O7 1.432, O8 1.437
C6: S5 1.764, H15 1.088, H16 1.087, H17 1.087
O7: S5 1.432
O8: S5 1.437

Angles: C1–C2–N3 117°, C1–C2–C4 120°, N3–C2–C4 60°, C2–N3–C4 61°, C2–C4–N3 60°, C2–C4–S5 117°, N3–C4–S5 118°, C4–S5–C6 103°, C4–S5–O7 109°, C4–S5–O8 107°, C6–S5–O7 108°, C6–S5–O8 108°, O7–S5–O8 121°

| atom | x (Å) | y (Å) | z (Å) |
| --- | --- | --- | --- |
| C1 | 1.112 | -0.959 | 2.264 |
| C2 | 0.034 | -0.485 | 1.338 |
| N3 | -0.344 | -1.388 | 0.244 |
| C4 | 0.355 | -0.139 | -0.064 |
| S5 | -0.565 | 1.179 | -0.779 |
| C6 | -0.556 | 0.790 | -2.500 |
| O7 | 0.163 | 2.398 | -0.592 |
| O8 | -1.916 | 1.055 | -0.306 |
| H9 | 0.690 | -1.602 | 3.035 |
| H10 | 1.599 | -0.114 | 2.750 |
| H11 | 1.858 | -1.530 | 1.715 |
| H12 | -0.775 | 0.085 | 1.777 |
| H13 | -1.334 | -1.255 | 0.049 |
| H14 | 1.368 | -0.221 | -0.439 |
| H15 | -1.153 | 1.559 | -2.986 |
| H16 | -1.003 | -0.190 | -2.646 |
| H17 | 0.468 | 0.820 | -2.864 |

# [SiH3]/C=C/C=C\Cc1ccccc1

Bonds of each atom but hydrogen, with their lengths:
Si1: C2 1.850, H13 1.477, H14 1.478, H15 1.477
C2: Si1 1.850, C3 1.347, H16 1.087
C3: C2 1.347, C4 1.454, H17 1.085
C4: C3 1.454, C5 1.343, H18 1.084
C5: C4 1.343, C6 1.499, H19 1.083
C6: C5 1.499, C7 1.511, H20 1.092, H21 1.089
C7: C6 1.511, C8 1.396, C12 1.391
C8: C7 1.396, C9 1.389, H22 1.083
C9: C8 1.389, C10 1.394, H23 1.080
C10: C9 1.394, C11 1.389, H24 1.079
C11: C10 1.389, C12 1.392, H25 1.081
C12: C7 1.391, C11 1.392, H26 1.082

Angles: Si1–C2–C3 123°, C2–C3–C4 124°, C3–C4–C5 126°, C4–C5–C6 127°, C5–C6–C7 111°, C6–C7–C8 120°, C6–C7–C12 121°, C8–C7–C12 119°, C7–C8–C9 121°, C8–C9–C10 120°, C9–C10–C11 120°, C10–C11–C12 120°, C7–C12–C11 121°

| atom | x (Å) | y (Å) | z (Å) |
| --- | --- | --- | --- |
| Si1 | -0.750 | 2.251 | 4.189 |
| C2 | -0.321 | 2.641 | 2.432 |
| C3 | -0.588 | 1.802 | 1.412 |
| C4 | -0.244 | 2.086 | 0.028 |
| C5 | -0.475 | 1.289 | -1.028 |
| C6 | -1.121 | -0.064 | -1.013 |
| C7 | -0.138 | -1.144 | -1.402 |
| C8 | 0.968 | -1.402 | -0.590 |
| C9 | 1.890 | -2.381 | -0.938 |
| C10 | 1.722 | -3.113 | -2.112 |
| C11 | 0.626 | -2.860 | -2.927 |
| C12 | -0.298 | -1.881 | -2.571 |
| H13 | -1.602 | 3.305 | 4.775 |
| H14 | 0.467 | 2.147 | 5.021 |
| H15 | -1.472 | 0.963 | 4.222 |
| H16 | 0.171 | 3.579 | 2.189 |
| H17 | -1.079 | 0.858 | 1.626 |
| H18 | 0.251 | 3.035 | -0.146 |
| H19 | -0.137 | 1.628 | -2.000 |
| H20 | -1.952 | -0.071 | -1.721 |
| H21 | -1.539 | -0.284 | -0.032 |
| H22 | 1.109 | -0.826 | 0.316 |
| H23 | 2.739 | -2.573 | -0.298 |
| H24 | 2.440 | -3.871 | -2.386 |
| H25 | 0.488 | -3.424 | -3.839 |
| H26 | -1.154 | -1.693 | -3.206 |

# C=C[C@@H](O/C=C/c1cccs1)OC(F)(F)F

Bonds of each atom but hydrogen, with their lengths:
C1: C2 1.330, H17 1.079, H18 1.080
C2: C1 1.330, C3 1.500, H19 1.082
C3: C2 1.500, O4 1.393, O12 1.436, H20 1.090
O4: C3 1.393, C5 1.371
C5: O4 1.371, C6 1.334, H21 1.081
C6: C5 1.334, C7 1.451, H22 1.082
C7: C6 1.451, C8 1.372, S11 1.726
C8: C7 1.372, C9 1.422, H23 1.080
C9: C8 1.422, C10 1.363, H24 1.079
C10: C9 1.363, S11 1.717, H25 1.076
S11: C7 1.726, C10 1.717
O12: C3 1.436, C13 1.348
C13: O12 1.348, F14 1.331, F15 1.338, F16 1.318
F14: C13 1.331
F15: C13 1.338
F16: C13 1.318

Angles: C1–C2–C3 123°, C2–C3–O4 115°, C2–C3–O12 106°, O4–C3–O12 111°, C3–O4–C5 116°, O4–C5–C6 120°, C5–C6–C7 124°, C6–C7–C8 126°, C6–C7–S11 123°, C8–C7–S11 110°, C7–C8–C9 113°, C8–C9–C10 112°, C9–C10–S11 112°, C7–S11–C10 92°, C3–O12–C13 116°, O12–C13–F14 113°, O12–C13–F15 112°, O12–C13–F16 108°, F14–C13–F15 107°, F14–C13–F16 109°, F15–C13–F16 108°

| atom | x (Å) | y (Å) | z (Å) |
| --- | --- | --- | --- |
| C1 | 1.671 | 1.766 | -2.058 |
| C2 | 0.816 | 2.553 | -1.412 |
| C3 | -0.594 | 2.153 | -1.093 |
| O4 | -0.847 | 0.787 | -1.195 |
| C5 | -0.172 | -0.013 | -0.309 |
| C6 | -0.380 | -1.331 | -0.309 |
| C7 | 0.289 | -2.264 | 0.579 |
| C8 | 0.028 | -3.606 | 0.697 |
| C9 | 0.849 | -4.254 | 1.660 |
| C10 | 1.724 | -3.397 | 2.258 |
| S11 | 1.559 | -1.799 | 1.652 |
| O12 | -0.848 | 2.636 | 0.235 |
| C13 | -2.133 | 2.916 | 0.530 |
| F14 | -2.940 | 1.867 | 0.392 |
| F15 | -2.622 | 3.888 | -0.249 |
| F16 | -2.180 | 3.323 | 1.783 |
| H17 | 2.666 | 2.111 | -2.294 |
| H18 | 1.398 | 0.766 | -2.360 |
| H19 | 1.085 | 3.557 | -1.112 |
| H20 | -1.298 | 2.622 | -1.780 |
| H21 | 0.505 | 0.488 | 0.369 |
| H22 | -1.096 | -1.748 | -1.005 |
| H23 | -0.731 | -4.104 | 0.112 |
| H24 | 0.790 | -5.305 | 1.896 |
| H25 | 2.457 | -3.611 | 3.016 |

# N/C=C/c1cccc(N)c1

Bonds of each atom but hydrogen, with their lengths:
N1: C2 1.391, H11 1.006, H12 1.007
C2: N1 1.391, C3 1.340, H13 1.082
C3: C2 1.340, C4 1.464, H14 1.085
C4: C3 1.464, C5 1.398, C10 1.398
C5: C4 1.398, C6 1.389, H15 1.081
C6: C5 1.389, C7 1.386, H16 1.082
C7: C6 1.386, C8 1.398, H17 1.083
C8: C7 1.398, N9 1.401, C10 1.391
N9: C8 1.401, H18 1.007, H19 1.006
C10: C4 1.398, C8 1.391, H20 1.083

Angles: N1–C2–C3 125°, C2–C3–C4 125°, C3–C4–C5 119°, C3–C4–C10 122°, C5–C4–C10 119°, C4–C5–C6 120°, C5–C6–C7 121°, C6–C7–C8 120°, C7–C8–N9 120°, C7–C8–C10 119°, N9–C8–C10 120°, C4–C10–C8 121°

| atom | x (Å) | y (Å) | z (Å) |
| --- | --- | --- | --- |
| N1 | 2.005 | 3.270 | -0.823 |
| C2 | 1.157 | 2.174 | -0.698 |
| C3 | 1.485 | 1.002 | -0.137 |
| C4 | 0.559 | -0.110 | 0.086 |
| C5 | 1.075 | -1.394 | 0.285 |
| C6 | 0.219 | -2.471 | 0.479 |
| C7 | -1.156 | -2.293 | 0.484 |
| C8 | -1.688 | -1.013 | 0.305 |
| N9 | -3.076 | -0.826 | 0.272 |
| C10 | -0.828 | 0.064 | 0.114 |
| H11 | 1.850 | 3.829 | -1.645 |
| H12 | 2.982 | 3.060 | -0.697 |
| H13 | 0.152 | 2.356 | -1.054 |
| H14 | 2.515 | 0.836 | 0.162 |
| H15 | 2.146 | -1.544 | 0.277 |
| H16 | 0.628 | -3.461 | 0.629 |
| H17 | -1.820 | -3.135 | 0.634 |
| H18 | -3.365 | 0.107 | 0.515 |
| H19 | -3.590 | -1.510 | 0.802 |
| H20 | -1.250 | 1.056 | 0.009 |

# N#CCC(=O)/C=C\CF

Bonds of each atom but hydrogen, with their lengths:
N1: C2 1.155
C2: N1 1.155, C3 1.459
C3: C2 1.459, C4 1.529, H10 1.092, H11 1.088
C4: C3 1.529, O5 1.214, C6 1.471
O5: C4 1.214
C6: C4 1.471, C7 1.340, H12 1.080
C7: C6 1.340, C8 1.492, H13 1.083
C8: C7 1.492, F9 1.387, H14 1.088, H15 1.089
F9: C8 1.387

Angles: N1–C2–C3 178°, C2–C3–C4 114°, C3–C4–O5 119°, C3–C4–C6 118°, O5–C4–C6 123°, C4–C6–C7 122°, C6–C7–C8 127°, C7–C8–F9 108°

| atom | x (Å) | y (Å) | z (Å) |
| --- | --- | --- | --- |
| N1 | 0.232 | -3.622 | 0.657 |
| C2 | 0.361 | -2.585 | 1.150 |
| C3 | 0.512 | -1.258 | 1.738 |
| C4 | 0.392 | -0.119 | 0.725 |
| O5 | 1.084 | 0.869 | 0.866 |
| C6 | -0.597 | -0.255 | -0.355 |
| C7 | -0.776 | 0.704 | -1.274 |
| C8 | -0.042 | 2.000 | -1.359 |
| F9 | -0.505 | 2.691 | -2.469 |
| H10 | -0.267 | -1.118 | 2.490 |
| H11 | 1.477 | -1.170 | 2.233 |
| H12 | -1.180 | -1.163 | -0.404 |
| H13 | -1.517 | 0.558 | -2.050 |
| H14 | -0.207 | 2.616 | -0.477 |
| H15 | 1.031 | 1.851 | -1.470 |

# N#CC(=C=O)CCF

Bonds of each atom but hydrogen, with their lengths:
N1: C2 1.160
C2: N1 1.160, C3 1.419
C3: C2 1.419, C4 1.326, C6 1.514
C4: C3 1.326, O5 1.154
O5: C4 1.154
C6: C3 1.514, C7 1.512, H9 1.089, H10 1.091
C7: C6 1.512, F8 1.385, H11 1.090, H12 1.088
F8: C7 1.385

Angles: N1–C2–C3 176°, C2–C3–C4 118°, C2–C3–C6 121°, C4–C3–C6 121°, C3–C4–O5 178°, C3–C6–C7 112°, C6–C7–F8 109°

| atom | x (Å) | y (Å) | z (Å) |
| --- | --- | --- | --- |
| N1 | -1.846 | 1.045 | 2.146 |
| C2 | -0.890 | 0.889 | 1.508 |
| C3 | 0.253 | 0.617 | 0.712 |
| C4 | 1.114 | 1.601 | 0.492 |
| O5 | 1.891 | 2.433 | 0.300 |
| C6 | 0.426 | -0.729 | 0.040 |
| C7 | -0.508 | -0.901 | -1.137 |
| F8 | -0.172 | 0.020 | -2.116 |
| H9 | 1.455 | -0.841 | -0.299 |
| H10 | 0.232 | -1.514 | 0.772 |
| H11 | -1.544 | -0.722 | -0.851 |
| H12 | -0.410 | -1.896 | -1.566 |